A relaxed molecule, calculated positions (Å). Atoms in no particular order

H1: at (0.099, -1.327, 2.233)
O2: at (0.915, 2.562, 1.204)
C3: at (-0.141, -0.362, -1.500)
C4: at (-0.344, 0.214, 0.820)
H5: at (-0.211, -0.066, -2.535)
C6: at (0.036, -1.070, 1.185)
H7: at (-1.537, 3.263, 2.981)
C8: at (-0.476, 3.060, 3.105)
C9: at (0.023, 2.256, 1.943)
H10: at (-0.728, 1.576, -0.782)
H11: at (1.213, -1.489, -3.629)
C12: at (0.509, -2.291, -3.401)
H13: at (0.623, -3.009, 0.463)
C14: at (0.242, -1.652, -1.142)
H15: at (-0.353, 2.487, 4.023)
H16: at (0.793, -3.187, -3.943)
H17: at (0.081, 3.986, 3.166)
C18: at (0.326, -2.004, 0.206)
O19: at (-0.689, 1.099, 1.840)
O20: at (0.554, -2.634, -2.030)
C21: at (-0.439, 0.572, -0.510)
H22: at (-0.495, -1.988, -3.700)

Bonds of each atom but hydrogen, with their lengths:
O2: C9 1.198
C3: H5 1.079, C14 1.392, C21 1.393
C4: C6 1.388, O19 1.394, C21 1.381
C6: H1 1.081, C4 1.388, C18 1.384
C8: H7 1.087, C9 1.499, H15 1.089, H17 1.082
C9: O2 1.198, C8 1.499, O19 1.362
C12: H11 1.091, H16 1.085, O20 1.414, H22 1.091
C14: C3 1.392, C18 1.396, O20 1.360
C18: C6 1.384, H13 1.079, C14 1.396
O19: C4 1.394, C9 1.362
O20: C12 1.414, C14 1.360
C21: C3 1.393, C4 1.381, H10 1.080

Double bond: O2=C9
Aromatic bonds: C3:C14, C3:C21, C4:C6, C4:C21, C6:C18, C14:C18

SMILES: COc1ccc(OC(C)=O)cc1

Atoms in the order of the SMILES: C12, O20, C14, C18, C6, C4, O19, C9, C8, O2, C21, C3